# Conformers (calculated, gas phase, atoms numbered as in the SMILES, hydrogens last, from a machine-learned potential, ±0.4 kJ/mol)

## CCc1cc(NC[C@H]2CCO[C@H]3C[C@@]23/C=N/O)ncn1

conformer: shape | ΔE (kJ/mol)
1: C1-C2-C3-C4 -113°; C4-C5-N6-C7 -12°; C5-N6-C7-C8 -93°; N6-C7-C8-C9 61°; C13-C14-C15-N16 7° | 0.0
2: C1-C2-C3-C4 -112°; C4-C5-N6-C7 173°; C5-N6-C7-C8 177°; N6-C7-C8-C9 -50°; C13-C14-C15-N16 -68°; hydrogen bond N6-H···O11 1.94 Å | 11.5
3: C1-C2-C3-C4 -112°; C4-C5-N6-C7 169°; C5-N6-C7-C8 -70°; N6-C7-C8-C9 172°; C13-C14-C15-N16 -68° | 11.7
4: C1-C2-C3-C4 114°; C4-C5-N6-C7 175°; C5-N6-C7-C8 80°; N6-C7-C8-C9 62°; C13-C14-C15-N16 -3° | 12.3
5: C1-C2-C3-C4 112°; C4-C5-N6-C7 -180°; C5-N6-C7-C8 76°; N6-C7-C8-C9 61°; C13-C14-C15-N16 -73° | 13.7

## CCc1cc(NC[C@H]2CCO[C@@H]3C[C@]23/C=N/O)ncn1

1: C1-C2-C3-C4 113°; C4-C5-N6-C7 -177°; C5-N6-C7-C8 103°; N6-C7-C8-C9 -68°; C13-C14-C15-N16 108° | 0.0
2: C1-C2-C3-C4 0°; C4-C5-N6-C7 176°; C5-N6-C7-C8 -73°; N6-C7-C8-C9 168°; C13-C14-C15-N16 104° | 1.9
3: C1-C2-C3-C4 109°; C4-C5-N6-C7 -18°; C5-N6-C7-C8 -68°; N6-C7-C8-C9 179°; C13-C14-C15-N16 -18° | 2.5
4: C1-C2-C3-C4 112°; C4-C5-N6-C7 -168°; C5-N6-C7-C8 -160°; N6-C7-C8-C9 -179°; C13-C14-C15-N16 -22° | 2.6
5: C1-C2-C3-C4 -110°; C4-C5-N6-C7 25°; C5-N6-C7-C8 -149°; N6-C7-C8-C9 -60°; C13-C14-C15-N16 -28° | 13.9

## C[S@](=O)CC(=O)/N=C\C#N

1: C1-S2-C4-C5 61°; S2-C4-C5-O6 -98°; C4-C5-N7-C8 -116° | 0.0
2: C1-S2-C4-C5 177°; S2-C4-C5-O6 101°; C4-C5-N7-C8 110° | 9.2
3: C1-S2-C4-C5 -76°; S2-C4-C5-O6 83°; C4-C5-N7-C8 -114° | 11.3

16
C[S@](=O)CC(=O)/N=C\C#N conformer 1, 0.0 kJ/mol
C 0.1332 2.0515 -0.2786
S 0.2087 1.2171 1.3079
O 1.4032 0.3423 1.2888
C -1.2462 0.1320 1.0805
C -1.0612 -0.7972 -0.0860
O -1.5091 -0.5890 -1.1860
N -0.3632 -1.9823 0.2348
C 0.7655 -2.2227 -0.2941
C 1.4485 -1.3450 -1.2200
N 2.0005 -0.6842 -1.9933
H -0.7985 2.6111 -0.3402
H 0.9813 2.7316 -0.2905
H 0.2148 1.3365 -1.0936
H -2.1121 0.7701 0.9188
H -1.3339 -0.4188 2.0141
H 1.2687 -3.1531 -0.0625

16
C[S@](=O)CC(=O)/N=C\C#N conformer 2, 9.2 kJ/mol
C -2.3531 1.2960 0.3721
S -0.9299 0.2873 0.7933
O 0.1737 1.2201 1.1136
C -0.6320 -0.2875 -0.9144
C 0.5989 -1.1590 -0.9389
O 0.5647 -2.3618 -0.9653
N 1.8071 -0.4340 -1.0173
C 2.5945 -0.3818 -0.0234
C 2.3417 -1.0119 1.2542
N 2.1638 -1.5315 2.2730
H -3.1517 0.6621 -0.0089
H -2.6679 1.7796 1.2933
H -2.0500 2.0420 -0.3598
H -0.4990 0.6019 -1.5289
H -1.4893 -0.8798 -1.2276
H 3.5285 0.1583 -0.1149

16
C[S@](=O)CC(=O)/N=C\C#N conformer 3, 11.3 kJ/mol
C -0.4350 -1.4269 2.2423
S 0.1606 -1.9960 0.6498
O 1.3802 -2.7880 0.9053
C 0.7611 -0.3585 0.0746
C -0.3813 0.5211 -0.3411
O -1.0488 1.1757 0.4200
N -0.7190 0.4063 -1.7090
C -0.5563 1.3834 -2.5023
C 0.0471 2.6444 -2.1255
N 0.5562 3.6469 -1.8500
H 0.4245 -1.0869 2.8168
H -1.1574 -0.6254 2.0997
H -0.8981 -2.2827 2.7265
H 1.3187 0.0985 0.8891
H 1.4146 -0.6000 -0.7608
H -0.8671 1.2882 -3.5353

## C=C/C=C/C=C/C(=O)O

1: C1-C2-C3-C4 -180°; C3-C4-C5-C6 -180°; C5-C6-C7-O8 0°; C6-C7-O9-H17 180° | 0.0
2: C1-C2-C3-C4 180°; C3-C4-C5-C6 180°; C5-C6-C7-O8 180°; C6-C7-O9-H17 180° | 1.5
3: C1-C2-C3-C4 -28°; C3-C4-C5-C6 -180°; C5-C6-C7-O8 0°; C6-C7-O9-H17 -180° | 13.0
4: C1-C2-C3-C4 27°; C3-C4-C5-C6 -180°; C5-C6-C7-O8 -180°; C6-C7-O9-H17 -180° | 14.4
5: C1-C2-C3-C4 -30°; C3-C4-C5-C6 -26°; C5-C6-C7-O8 1°; C6-C7-O9-H17 180° | 26.5

17
C=C/C=C/C=C/C(=O)O conformer 1, 0.0 kJ/mol
C -0.1979 -3.3345 2.2095
C -0.4723 -2.5955 1.1263
C -0.0013 -1.2388 0.9483
C -0.2743 -0.4902 -0.1390
C 0.2021 0.8611 -0.2980
C -0.0621 1.6257 -1.3701
C 0.4635 2.9969 -1.4497
O 1.1441 3.5470 -0.6194
O 0.0904 3.6030 -2.5985
H 0.4025 -2.9375 3.0170
H -0.5652 -4.3445 2.3093
H -1.0762 -3.0132 0.3289
H 0.6041 -0.8147 1.7428
H -0.8788 -0.9088 -0.9365
H 0.8071 1.2870 0.4947
H -0.6575 1.2678 -2.1980
H 0.4718 4.4890 -2.5676

17
C=C/C=C/C=C/C(=O)O conformer 2, 1.5 kJ/mol
C 2.4048 2.3169 -2.0845
C 2.0703 1.6638 -0.9637
C 0.8666 0.8709 -0.8343
C 0.5251 0.2081 0.2886
C -0.6797 -0.5778 0.3981
C -1.0295 -1.2428 1.5129
C -2.2522 -2.0447 1.6336
O -2.5711 -2.6469 2.6300
O -3.0100 -2.0549 0.5134
H 3.3114 2.8993 -2.1474
H 1.7738 2.2767 -2.9623
H 2.7180 1.7169 -0.0963
H 0.2127 0.8167 -1.6989
H 1.1735 0.2582 1.1567
H -1.3275 -0.6271 -0.4687
H -0.4149 -1.2235 2.4018
H -3.7712 -2.6097 0.7210

17
C=C/C=C/C=C/C(=O)O conformer 3, 13.0 kJ/mol
C 2.9205 -0.2330 2.0124
C 2.4673 -1.2145 1.2240
C 1.3858 -1.0720 0.2530
C 0.3705 -0.1927 0.3519
C -0.6581 -0.0830 -0.6535
C -1.6817 0.7840 -0.5886
C -2.6847 0.8220 -1.6637
O -2.6914 0.1332 -2.6540
O -3.6400 1.7456 -1.4174
H 3.7145 -0.4114 2.7216
H 2.5203 0.7700 1.9537
H 2.9371 -2.1889 1.2797
H 1.3996 -1.7430 -0.5988
H 0.2985 0.4541 1.2191
H -0.6020 -0.7396 -1.5149
H -1.8042 1.4698 0.2376
H -4.2520 1.6994 -2.1621

17
C=C/C=C/C=C/C(=O)O conformer 4, 14.4 kJ/mol
C -1.4853 -3.1219 0.7511
C -1.8912 -2.2585 -0.1870
C -1.3646 -0.9080 -0.3636
C -0.1258 -0.5095 -0.0172
C 0.3312 0.8477 -0.1990
C 1.5651 1.2644 0.1334
C 2.0351 2.6420 -0.0526
O 3.1432 3.0246 0.2349
O 1.1046 3.4671 -0.5846
H -0.7362 -2.8520 1.4830
H -1.9089 -4.1128 0.8153
H -2.6827 -2.5567 -0.8636
H -2.0233 -0.1828 -0.8287
H 0.5753 -1.2236 0.3999
H -0.3651 1.5582 -0.6276
H 2.2951 0.5936 0.5639
H 1.5336 4.3280 -0.6577